# Electron affinities of radicals (computed, gas phase, 298.15 K, from a machine-learned potential, ±2 kJ/mol)

radical	anion	electron affinity (kJ/mol)
CC(=O)OCOC(=O)C[NH]	CC(=O)OCOC(=O)C[NH-]	122
CC(=O)OCOC(=O)[CH]N	CC(=O)OCOC(=O)[CH-]N	130
[CH2]C(=O)NC1C=C(c2ccc(C)cc2)C1	[CH2-]C(=O)NC1C=C(c2ccc(C)cc2)C1	158
[CH2]C(=O)OCOC(=O)CN	[CH2-]C(=O)OCOC(=O)CN	212
[CH2]C(=O)Oc1cccc(C=CCF)c1	[CH2-]C(=O)Oc1cccc(C=CCF)c1	226
CC(=O)[N]C1C=C(c2ccc(C)cc2)C1	CC(=O)[N-]C1C=C(c2ccc(C)cc2)C1	268
COC(O)([S])CC1CCC1	COC(O)([S-])CC1CCC1	270